A relaxed molecule, calculated positions (bohr). Atoms in the order of the SMILES, hydrogens last

# CC#C[C@@H](CCC)OC(C)=O

25
CC#C[C@@H](CCC)OC(C)=O
C 1.971 -1.815 -7.188
C 0.901 -1.284 -4.703
C -0.009 -0.838 -2.662
C -1.037 -0.328 -0.154
C 1.007 0.220 1.795
C 2.695 -2.057 2.280
C 4.720 -1.487 4.241
O -2.688 1.837 -0.394
C -4.568 1.970 1.317
C -6.146 4.282 0.893
O -4.908 0.421 2.953
H 3.887 -2.541 -7.013
H 0.841 -3.212 -8.190
H 2.036 -0.102 -8.324
H -2.180 -1.921 0.479
H 2.130 1.820 1.134
H 0.068 0.775 3.544
H 3.576 -2.643 0.510
H 1.533 -3.639 2.919
H 3.873 -0.908 6.028
H 5.897 -3.136 4.603
H 5.948 0.039 3.605
H -4.971 5.960 1.064
H -6.919 4.254 -1.012
H -7.658 4.336 2.275

Bonds of each atom but hydrogen, with their lengths:
C1: C2 2.757, H12 2.056, H13 2.057, H14 2.056
C2: C1 2.757, C3 2.279
C3: C2 2.279, C4 2.758
C4: C3 2.758, C5 2.877, O8 2.733, H15 2.060
C5: C4 2.877, C6 2.876, H16 2.064, H17 2.061
C6: C5 2.876, C7 2.876, H18 2.062, H19 2.064
C7: C6 2.876, H20 2.061, H21 2.058, H22 2.059
O8: C4 2.733, C9 2.546
C9: O8 2.546, C10 2.831, O11 2.278
C10: C9 2.831, H23 2.056, H24 2.056, H25 2.049
O11: C9 2.278

Angles: C1–C2–C3 179°, C2–C3–C4 178°, C3–C4–C5 113°, C3–C4–O8 107°, C5–C4–O8 110°, C4–C5–C6 112°, C5–C6–C7 112°, C4–O8–C9 115°, O8–C9–C10 111°, O8–C9–O11 124°, C10–C9–O11 125°